**Calculated conformers (gas phase, atoms numbered as in the SMILES, hydrogens last, from a machine-learned potential, ±0.4 kJ/mol)**

C[Si](C)(C)[C@H](N)N(C/C=N\O)c1nnns1

conformer	shape	energy above the lowest (kJ/mol)
1	C1-Si2-C5-N6 -90°; Si2-C5-N6-H27 173°; Si2-C5-N7-C8 -121°; C5-N7-C8-C9 107°; N7-C8-C9-N10 179°	0.0
2	C1-Si2-C5-N6 -92°; Si2-C5-N6-H27 172°; Si2-C5-N7-C8 -120°; C5-N7-C8-C9 -89°; N7-C8-C9-N10 165°	0.4
3	C1-Si2-C5-N6 172°; Si2-C5-N6-H27 -59°; Si2-C5-N7-C8 72°; C5-N7-C8-C9 -105°; N7-C8-C9-N10 147°	2.1
4	C1-Si2-C5-N6 175°; Si2-C5-N6-H27 -59°; Si2-C5-N7-C8 78°; C5-N7-C8-C9 -105°; N7-C8-C9-N10 170°	5.6

C=C[C@@H](C[C@@H](C=C)C(C)C)[N+](=O)[O-]

conformer	shape	energy above the lowest (kJ/mol)
1	C1-C2-C3-C4 120°; C2-C3-C4-C5 179°; C3-C4-C5-C6 67°; C4-C5-C6-C7 -114°; C4-C5-C8-C9 -63°	0.0
2	C1-C2-C3-C4 122°; C2-C3-C4-C5 -179°; C3-C4-C5-C6 69°; C4-C5-C6-C7 -110°; C4-C5-C8-C9 -52°	1.9
3	C1-C2-C3-C4 125°; C2-C3-C4-C5 -62°; C3-C4-C5-C6 179°; C4-C5-C6-C7 -118°; C4-C5-C8-C9 -58°	6.3
4	C1-C2-C3-C4 106°; C2-C3-C4-C5 50°; C3-C4-C5-C6 59°; C4-C5-C6-C7 -118°; C4-C5-C8-C9 55°	11.3
5	C1-C2-C3-C4 131°; C2-C3-C4-C5 -80°; C3-C4-C5-C6 68°; C4-C5-C6-C7 -134°; C4-C5-C8-C9 -67°	13.2

CN(CCl)C(=O)COC(F)(F)F

conformer	shape	energy above the lowest (kJ/mol)
1	C1-N2-C3-Cl4 -75°; C1-N2-C5-O6 -5°; N2-C5-C7-O8 50°; C5-C7-O8-C9 79°; C7-O8-C9-F10 -57°	0.0
2	C1-N2-C3-Cl4 77°; C1-N2-C5-O6 5°; N2-C5-C7-O8 -58°; C5-C7-O8-C9 -175°; C7-O8-C9-F10 61°	1.1
3	C1-N2-C3-Cl4 -75°; C1-N2-C5-O6 168°; N2-C5-C7-O8 -51°; C5-C7-O8-C9 177°; C7-O8-C9-F10 -61°	4.2
4	C1-N2-C3-Cl4 -70°; C1-N2-C5-O6 174°; N2-C5-C7-O8 64°; C5-C7-O8-C9 -171°; C7-O8-C9-F10 63°	4.9
5	C1-N2-C3-Cl4 71°; C1-N2-C5-O6 -177°; N2-C5-C7-O8 -53°; C5-C7-O8-C9 -75°; C7-O8-C9-F10 60°	5.2

OCc1cnn[nH]1

conformer	shape	energy above the lowest (kJ/mol)
1	H8-O1-C2-C3 65°; O1-C2-C3-C4 -134°	0.0
2	H8-O1-C2-C3 -179°; O1-C2-C3-C4 -179°	2.0
3	H8-O1-C2-C3 -54°; O1-C2-C3-C4 -43°	8.5

CC(C)[C@H]1C(=O)NC(=O)[C@@H]1C(F)F

conformer	shape	energy above the lowest (kJ/mol)
1	C1-C2-C4-C5 175°; C8-C10-C11-F12 -64°	0.0
2	C1-C2-C4-C5 57°; C8-C10-C11-F12 177°	5.7
3	C1-C2-C4-C5 175°; C8-C10-C11-F12 67°	11.5
4	C1-C2-C4-C5 73°; C8-C10-C11-F12 -54°	14.4
5	C1-C2-C4-C5 177°; C8-C10-C11-F12 64°	17.6

CC(=O)OC[C@H](CO)C1CCC1

conformer	shape	energy above the lowest (kJ/mol)
1	C1-C2-O4-C5 178°; C2-O4-C5-C6 97°; O4-C5-C6-C7 -63°; C5-C6-C7-O8 -61°; C6-C7-O8-H21 78°; hydrogen bond O8-H···O3 1.97 Å	0.0
2	C1-C2-O4-C5 180°; C2-O4-C5-C6 -82°; O4-C5-C6-C7 -61°; C5-C6-C7-O8 -62°; C6-C7-O8-H21 176°	3.5
3	C1-C2-O4-C5 179°; C2-O4-C5-C6 176°; O4-C5-C6-C7 63°; C5-C6-C7-O8 60°; C6-C7-O8-H21 -177°	5.0
4	C1-C2-O4-C5 -180°; C2-O4-C5-C6 179°; O4-C5-C6-C7 -62°; C5-C6-C7-O8 -62°; C6-C7-O8-H21 175°	5.1
5	C1-C2-O4-C5 -179°; C2-O4-C5-C6 -174°; O4-C5-C6-C7 -170°; C5-C6-C7-O8 63°; C6-C7-O8-H21 -179°	8.4